# Computed geometry (gas phase, Å, at the energy minimum)

35
C10H19FN4O
H -1.0828 0.7641 2.6375
C 1.2523 1.1725 -0.5011
H 0.8766 2.1789 -0.7146
C 0.8295 1.4922 1.9503
H 1.8201 1.0522 -2.5752
H 0.0419 -0.4936 2.1312
H -1.9063 -1.3220 2.1019
O -2.8332 0.9413 -1.3333
C 2.2555 0.8351 -1.5883
N -2.2739 -1.4622 1.1771
H 1.9962 -2.4709 -1.6408
H -0.2874 -1.9273 -0.7559
H 0.4437 2.5043 1.7954
C -2.1787 -0.3529 0.3548
H 3.4291 -0.6849 -2.1604
H 2.3418 0.2140 1.0922
C 1.5973 -1.4588 -1.6760
H -0.4256 0.3642 -1.5638
N 2.7054 -0.5260 -1.4707
H 2.6788 1.9219 0.9196
H 1.2803 1.4737 2.9431
H -3.6147 0.9697 -1.8875
H -3.4859 -2.8142 0.4333
C 1.8802 1.1815 0.8905
F 3.3697 1.6502 -1.4832
C -0.3312 0.5047 1.8877
H 0.9950 -1.5151 0.3728
N -3.1112 -0.1848 -0.5146
H 1.1211 -1.3213 -2.6591
H -4.2453 -1.5178 1.0184
H -1.3063 1.5414 0.3005
C 0.5545 -1.2542 -0.5901
N -3.4942 -2.1739 1.2175
C -0.9620 0.5226 0.4942
C 0.0698 0.1955 -0.6031
SMILES: NN/C(=N/O)[C@H]1CCC[C@@H]2[C@H]1CCN[C@@H]2F

37
C8H14BF3N4O7
C 1.4317 -0.2555 0.3719
H -1.9811 1.9416 -1.0651
H -2.7338 1.2980 1.1093
H 1.4303 -1.7920 3.6436
O 1.6689 -1.2251 1.3969
O -0.6679 2.1745 -3.3474
N 2.1749 -1.1154 3.5910
N 3.1264 -1.2878 4.6180
N 0.0135 -0.2259 0.1581
C -1.8233 0.8879 -0.8511
F -3.7236 1.6918 -2.8536
H 1.8259 0.7139 0.7015
H 3.9611 -1.7045 4.2149
C -3.8289 0.6202 -2.0604
C -2.1185 0.5377 0.6371
O 4.0865 -0.4993 0.6886
O -2.8144 -0.6735 0.7849
O 0.0345 -1.7531 -2.1843
H -0.6960 -0.1004 2.1534
N 3.8383 -0.5846 2.0816
O -0.1754 -0.0156 -3.6741
C -0.4151 1.2496 -4.0645
H 3.3988 -0.3642 4.9274
O -2.6281 0.1048 -1.7492
B -0.1726 -0.4361 -2.3485
H -0.3468 1.3197 -5.1522
H -2.2769 -1.3726 0.4019
C -0.3495 0.5006 -1.0775
H 0.2269 1.4296 -1.1680
H 1.9421 -0.5578 -0.5396
H 0.0258 -1.9627 -1.2424
C -0.7210 0.4593 1.2222
H 5.0060 -0.2289 0.6757
C 2.6296 -0.9467 2.2993
F -4.5191 -0.3019 -2.7041
H -0.3101 1.4665 1.3924
F -4.5193 1.0078 -0.9877
SMILES: NN/C(=N/O)OCN1C[C@H](O)[C@H](OC(F)(F)F)[C@@H]1B(O)OC=O

37
C8H14BF3N4O7
O -0.4294 1.9509 -2.2770
O 2.7948 -1.4351 0.0491
H 1.3712 0.5913 1.1460
N -5.1509 -2.0335 1.0661
H -2.0501 1.0927 -0.4082
H -4.0472 -1.2173 -0.4157
H -0.5335 3.2886 -0.7587
H -4.9476 -3.0178 1.2172
F 3.2805 3.8682 -0.3729
F 2.9911 3.9417 1.7593
H 3.3581 -1.9718 -0.5277
N -2.6598 -2.7254 1.9278
H 0.1824 -1.7853 0.6356
O 1.5081 2.9150 0.5760
H -1.0739 1.6089 0.9986
H -5.3263 -1.6441 1.9830
C 1.1808 0.5336 0.0663
H -0.8056 -0.7200 1.6641
O 2.3798 -0.2477 -2.0147
C -0.5949 -1.0260 0.6316
H -0.3880 0.9908 -2.3531
C -1.0402 1.2689 -0.0470
O -1.7941 -1.5652 0.0605
N -3.9854 -1.4116 0.5707
O 3.8050 -1.9676 -2.3858
C 3.1668 -1.0256 -2.7740
F 3.5671 2.0957 0.7978
O -1.3245 -3.1793 2.0707
C 2.8093 3.1992 0.6846
H -1.3917 -3.7241 2.8564
H 1.8503 2.1397 -1.3166
C -0.2671 2.2462 -0.9070
N -0.2074 0.0753 -0.1977
C -2.7608 -1.9497 0.9138
H 3.1555 -0.6883 -3.8121
C 1.1823 1.9807 -0.4739
B 2.1952 -0.4521 -0.6331
SMILES: NN/C(=N/O)OCN1C[C@H](O)[C@@H](OC(F)(F)F)[C@@H]1B(O)OC=O

37
C8H14BF3N4O7
H 2.4485 -2.5306 0.0192
F 3.2897 -2.4924 -2.4867
O -0.7778 0.2882 -3.1420
F 3.1709 -0.9817 -4.0214
C 1.0903 -1.3604 -1.2461
H 3.3667 -0.4221 -0.4274
O -2.4124 -0.3440 -1.5642
H 0.5635 0.5887 -0.6332
O -0.4478 0.9935 1.6918
O -4.5594 -0.3485 -2.1654
H -1.4450 -0.7498 2.2081
N 1.0306 3.0023 2.6503
C 1.8890 -1.5952 0.0401
H 1.1493 -0.9978 1.9460
C -1.1961 -0.1953 1.3059
H -3.5150 2.2901 4.1308
B -1.0935 -0.1254 -1.8898
H -2.1077 0.1206 0.8076
C -3.4233 -0.1631 -2.4654
H -3.0801 0.1574 -3.4519
N -2.2490 1.5478 2.9675
H 1.4181 2.1068 2.9246
C 2.4676 -1.6632 -3.1376
F 1.5872 -2.4213 -3.7911
H 0.5492 -2.5915 1.4401
C 0.0293 -0.3603 -0.8031
O 1.8750 -0.7841 -2.3093
N -0.3891 -0.9806 0.4525
O -2.6579 2.6028 3.8398
C 0.7935 -1.5863 1.0991
C -1.0776 1.8308 2.5234
O 2.7454 -0.5008 0.3013
H 1.2445 3.1227 1.6703
H 0.1696 0.3777 -3.2717
H 0.6341 -2.2894 -1.5903
N -0.3743 2.9791 2.7847
H -0.7059 3.4757 3.5933
SMILES: NN/C(=N\O)OCN1C[C@H](O)[C@H](OC(F)(F)F)[C@H]1B(O)OC=O

30
C11H12N4OS2
N 0.4273 1.9902 -1.6332
H -0.7063 3.7295 0.2058
H -2.7176 0.3185 -0.9156
N -0.1113 -2.4596 -1.5457
H 0.7719 3.1215 0.4522
N -0.6788 1.7752 0.3648
C -0.6366 -0.1683 -1.0742
H 1.1261 2.0026 -3.3590
C -2.3989 -1.7684 -1.3475
N -0.1977 3.0451 0.7521
C 1.7572 -0.9997 -1.1836
S 2.4344 -1.7333 0.3454
C 0.4424 -1.1265 2.2169
C 0.8993 0.9278 3.1919
H 2.0329 0.0483 -1.2306
H -0.0840 -2.0497 2.0259
S 2.1907 0.7369 2.0906
C 0.2785 -1.2065 -1.2897
H -0.6627 1.1273 1.1398
C 0.0440 -0.1415 3.1604
H -1.6860 -3.7473 -1.8031
H 2.2595 -1.5407 -1.9836
C 1.5945 -0.7900 1.5509
C -1.9972 -0.4680 -1.0924
O 0.7038 1.3122 -2.8443
C -0.2212 1.2314 -0.8231
H 0.8260 1.8153 3.7973
C -1.4159 -2.7230 -1.5805
H -3.4439 -2.0387 -1.3760
H -0.8302 -0.2206 3.7880
SMILES: NN/C(=N/O)c1cccnc1CSc1cccs1

30
C11H12N4OS2
C -2.0611 -0.6196 0.5709
H -0.6484 0.1125 3.2989
H -1.7766 0.3336 -2.1977
H 2.0114 0.7615 -1.7724
C 2.0446 1.4990 -0.9858
H 3.7435 3.3592 1.2524
H -0.8334 -2.8283 1.4739
C 0.6999 -3.0890 -0.0177
C -0.7391 0.4305 -1.8817
O -4.1416 0.1209 0.5843
H -0.1139 0.5981 -2.7552
N -3.1320 -0.5718 -0.1393
H 4.2265 1.5914 -0.6295
S -0.7630 1.9192 -0.8518
C 0.9318 2.0960 -0.4582
C 1.2323 -2.5466 -1.1786
C -0.3805 -2.4490 0.5685
N -1.9730 -0.1478 1.8602
S 1.3480 3.1870 0.8145
C 3.2433 1.9408 -0.3541
H -2.7215 0.4924 2.0839
H -0.4724 1.1753 2.0493
H 1.1217 -3.9856 0.4114
C -0.2752 -0.8197 -1.1839
C -0.8899 -1.3007 -0.0238
C 3.0235 2.8543 0.6318
H 2.0745 -3.0154 -1.6708
N -0.6782 0.2129 2.2953
H -4.8670 0.1246 -0.0419
N 0.7661 -1.4358 -1.7529
SMILES: NN/C(=N\O)c1cccnc1CSc1cccs1